Calculated vibrations of C/N=C(\CC(F)(F)F)OC(F)(F)F, C5H5F6NO (isolated molecules, harmonic):

Vibrational wavenumbers, cm⁻¹: 35, 42, 60, 94, 117, 150, 154, 254, 267, 275, 368, 401, 414, 445, 528, 542, 553, 556, 632, 636, 707, 770, 840, 863, 918, 973, 1086, 1130, 1148, 1160, 1191, 1229, 1259, 1265, 1286, 1308, 1327, 1396, 1451, 1477, 1495, 1521, 1784, 3038, 3105, 3115, 3133, 3166
Zero-point energy: 71.0 kcal/mol
Entropy at 298.15 K (vibrations below 60 cm^-1 counted as 60): 469.0 J/(mol K)
Rotational constants (GHz): 1.331, 0.483, 0.410